Enthalpies of homolysis of NC(=O)c1ccc(O)s1 (computed, isolated molecules, 298.15 K, ±2 kJ/mol):

| bond | radicals formed | enthalpy of homolysis (kJ/mol) |
| --- | --- | --- |
| C-H | NC(=O)c1c[c]c(O)s1 + [H] | 487.2 |
| C-H | NC(=O)c1[c]cc(O)s1 + [H] | 477.6 |
| C-O | NC(=O)c1cc[c]s1 + [OH] | 465.9 |
| N-H | [NH]C(=O)c1ccc(O)s1 + [H] | 459.1 |
| C-C | N[C]=O + Oc1cc[c]s1 | 447.2 |
| C-N | [NH2] + O=[C]c1ccc(O)s1 | 401.8 |
| O-H | NC(=O)c1ccc([O])s1 + [H] | 295.8 |